Calculated bonds broken and formed (gas phase, 298.15 K, bond dissociation enthalpies in kJ/mol, ±2 kJ/mol)

CC(C)c1nncs1 + CCl → Cc1nncs1 + CC(C)Cl: ΔH -15.1 kJ/mol
  broken: C-C in CC(C)c1nncs1 441.8, C-Cl in CCl 349.7
  formed: C-C in Cc1nncs1 449.8, C-Cl in CC(C)Cl 356.8